Conformers of C[C@H]1C[C@@H](C(F)(F)F)OC[C@@H]1N(CC=O)CNCO (calculated, isolated molecules, atoms numbered as in the SMILES, hydrogens last, machine-learned potential, ±0.1 kcal/mol)

conformer: shape | ΔE (kcal/mol)
- 1: C3-C4-C5-F6 64°; C10-C11-N12-C13 -48°; C11-N12-C13-C14 -156°; N12-C13-C14-O15 -3°; C11-N12-C16-N17 73°; hydrogen bond O19-H···O15 2.02 Å | 0.00
- 2: C3-C4-C5-F6 60°; C10-C11-N12-C13 134°; C11-N12-C13-C14 -67°; N12-C13-C14-O15 149°; C11-N12-C16-N17 67°; C1 on C2 equatorial; C5 on C4 equatorial; N12 on C11 equatorial | 3.61
- 3: C3-C4-C5-F6 -56°; C10-C11-N12-C13 80°; C11-N12-C13-C14 75°; N12-C13-C14-O15 -136°; C11-N12-C16-N17 -161° | 4.28
- 4: C3-C4-C5-F6 -62°; C10-C11-N12-C13 30°; C11-N12-C13-C14 -91°; N12-C13-C14-O15 -42°; C11-N12-C16-N17 163°; hydrogen bond O19-H···O15 1.98 Å | 4.72
- 5: C3-C4-C5-F6 -177°; C10-C11-N12-C13 71°; C11-N12-C13-C14 159°; N12-C13-C14-O15 144°; C11-N12-C16-N17 -93° | 6.76